Computed bond strengths (gas phase, 298.15 K, some bonds left out, from a machine-learned potential, ±2 kJ/mol)

CC(C)C(C)c1nnc(S(=O)(=O)C2CCCCN2)[nH]1:

bond: radicals formed; bond dissociation enthalpy (kJ/mol)
- C-C: [CH3] + C[CH]C(C)c1nnc(S(=O)(=O)C2CCCCN2)[nH]1; 367
- C-C: C[CH]C + C[CH]c1nnc(S(=O)(=O)C2CCCCN2)[nH]1; 322
- C-C: CC(C)[CH]c1nnc(S(=O)(=O)C2CCCCN2)[nH]1 + [CH3]; 335
- C-C: C[CH]C(C)C + O=S(=O)(c1nn[c][nH]1)C1CCCCN1; 470
- C-S: CC(C)C(C)c1nn[c][nH]1 + O=[S](=O)C1CCCCN1; 329
- C-S: CC(C)C(C)c1nnc([S](=O)=O)[nH]1 + [CH]1CCCCN1; 293
- C-H: [CH2]C(C)C(C)c1nnc(S(=O)(=O)C2CCCCN2)[nH]1 + [H]; 421
- C-H: C[C](C)C(C)c1nnc(S(=O)(=O)C2CCCCN2)[nH]1 + [H]; 406
- C-H: C[C](c1nnc(S(=O)(=O)C2CCCCN2)[nH]1)C(C)C + [H]; 366
- C-H: [CH2]C(c1nnc(S(=O)(=O)C2CCCCN2)[nH]1)C(C)C + [H]; 423
- C-H: CC(C)C(C)c1nnc(S(=O)(=O)C2C[CH]CCN2)[nH]1 + [H]; 417
- C-H: CC(C)C(C)c1nnc(S(=O)(=O)C2CC[CH]CN2)[nH]1 + [H]; 419
- C-H: CC(C)C(C)c1nnc(S(=O)(=O)C2CCC[CH]N2)[nH]1 + [H]; 390
- N-H: CC(C)C(C)c1nnc(S(=O)(=O)C2CCCC[N]2)[nH]1 + [H]; 408
- N-H: CC(C)C(C)C1=NN=C(S(=O)(=O)C2CCCCN2)[N]1 + [H]; 440

COCCCCC(=O)O:

- C-O: [CH3] + [O]CCCCC(=O)O; 350
- C-O: C[O] + [CH2]CCCC(=O)O; 361
- C-C: [CH2]OC + [CH2]CCC(=O)O; 364
- C-C: [CH2]COC + [CH2]CC(=O)O; 379
- C-C: [CH2]CCOC + [CH2]C(=O)O; 362
- C-C: [CH2]CCCOC + O=[C]O; 391
- C-O: COCCCC[C]=O + [OH]; 457
- C-H: [CH2]OCCCCC(=O)O + [H]; 405
- C-H: CO[CH]CCCC(=O)O + [H]; 397
- C-H: COC[CH]CCC(=O)O + [H]; 419
- C-H: COCC[CH]CC(=O)O + [H]; 413
- C-H: COCCC[CH]C(=O)O + [H]; 393
- O-H: COCCCCC([O])=O + [H]; 458

CN(C)C(=O)Cc1ccncc1:

- C-N: [CH3] + C[N]C(=O)Cc1ccncc1; 371
- C-N: C[N]C + O=[C]Cc1ccncc1; 382
- C-C: CN(C)[C]=O + [CH2]c1ccncc1; 308
- C-C: [CH2]C(=O)N(C)C + [c]1ccncc1; 417
- C-H: [CH2]N(C)C(=O)Cc1ccncc1 + [H]; 391
- C-H: CN(C)C(=O)[CH]c1ccncc1 + [H]; 368
- C-H: CN(C)C(=O)Cc1[c]cncc1 + [H]; 473
- C-H: CN(C)C(=O)Cc1c[c]ncc1 + [H]; 448

CCc1ccc(CO)[nH]1:

- C-C: [CH3] + [CH2]c1ccc(CO)[nH]1; 312
- C-C: [CH2]C + OCc1cc[c][nH]1; 459
- C-C: CCc1cc[c][nH]1 + [CH2]O; 452
- C-O: [CH2]c1ccc(CC)[nH]1 + [OH]; 332
- C-H: [CH2]Cc1ccc(CO)[nH]1 + [H]; 423
- C-H: C[CH]c1ccc(CO)[nH]1 + [H]; 356
- C-H: CCc1[c]cc(CO)[nH]1 + [H]; 499
- C-H: CCc1c[c]c(CO)[nH]1 + [H]; 499
- C-H: CCc1ccc([CH]O)[nH]1 + [H]; 350
- O-H: CCc1ccc(C[O])[nH]1 + [H]; 441
- N-H: CCC1=CC=C(CO)[N]1 + [H]; 380

CS(=O)(=O)Oc1ccc(CO)o1:

- C-S: [CH3] + O=[S](=O)Oc1ccc(CO)o1; 330
- O-S: C[S](=O)=O + [O]c1ccc(CO)o1; 155
- C-O: CS([O])(=O)=O + OCc1cc[c]o1; 444
- C-C: CS(=O)(=O)Oc1cc[c]o1 + [CH2]O; 456
- C-O: [CH2]c1ccc(OS(C)(=O)=O)o1 + [OH]; 325
- C-H: [CH2]S(=O)(=O)Oc1ccc(CO)o1 + [H]; 440
- C-H: CS(=O)(=O)Oc1[c]cc(CO)o1 + [H]; 510
- C-H: CS(=O)(=O)Oc1c[c]c(CO)o1 + [H]; 502
- C-H: CS(=O)(=O)Oc1ccc([CH]O)o1 + [H]; 343
- O-H: CS(=O)(=O)Oc1ccc(C[O])o1 + [H]; 447